# Torsional energies of CC=C=CS, calculated (gas phase, the rest relaxed at each angle, atoms numbered as in the SMILES, hydrogens last, from a machine-learned potential, ±0.004 eV)

| C3-C4-S5-H11 angle (degrees) | torsional energy (eV) |
| --- | --- |
| -120 | 0.027 |
| -60 | 0.064 |
| 0 | 0.000 |
| 60 | 0.064 |
| 120 | 0.027 |
| 180 | 0.024 |